Reaction enthalpies from bond strengths, calculated (isolated molecules, 298.15 K, bond dissociation enthalpies in kJ/mol, ±2 kJ/mol)

[N-]=[N+]=NC=Cc1ccc([N+](=O)[O-])cc1 + N -> N[N+](=O)[O-] + [N-]=[N+]=NC=Cc1ccccc1: ΔH 70.2 kJ/mol
  broken: N-C in [N-]=[N+]=NC=Cc1ccc([N+](=O)[O-])cc1 310.1, N-H in N 448.6
  formed: N-N in N[N+](=O)[O-] 215.4, C-H in [N-]=[N+]=NC=Cc1ccccc1 473.1

[N-]=[N+]=NC=Cc1cccs1 + S -> [N-]=[N+]=NC=CS + c1ccsc1: ΔH 35.7 kJ/mol
  broken: C-C in [N-]=[N+]=NC=Cc1cccs1 521.9, S-H in S 380.5
  formed: C-S in [N-]=[N+]=NC=CS 373.5, C-H in c1ccsc1 493.2